Bond strengths (computed, gas phase, 298.15 K, ±0.02 eV):

COC(=O)c1ccnc(N(C)C)n1:

{"bond": "C-O", "radicals_formed": "methyl radical ([CH3]) + CN(C)c1nccc(C([O])=O)n1", "bond_dissociation_enthalpy_ev": 3.801}
{"bond": "C-O", "radicals_formed": "methoxy radical (C[O]) + CN(C)c1nccc([C]=O)n1", "bond_dissociation_enthalpy_ev": 4.374}
{"bond": "C-C", "radicals_formed": "CO[C]=O + CN(C)c1n[c]ccn1", "bond_dissociation_enthalpy_ev": 4.248}
{"bond": "C-N", "radicals_formed": "COC(=O)c1ccn[c]n1 + C[N]C", "bond_dissociation_enthalpy_ev": 4.503}
{"bond": "C-N", "radicals_formed": "C[N]c1nccc(C(=O)OC)n1 + methyl radical ([CH3])", "bond_dissociation_enthalpy_ev": 3.625}
{"bond": "C-H", "radicals_formed": "[CH2]OC(=O)c1ccnc(N(C)C)n1 + hydrogen atom ([H])", "bond_dissociation_enthalpy_ev": 4.298}
{"bond": "C-H", "radicals_formed": "COC(=O)c1[c]cnc(N(C)C)n1 + hydrogen atom ([H])", "bond_dissociation_enthalpy_ev": 5.082}
{"bond": "C-H", "radicals_formed": "COC(=O)c1c[c]nc(N(C)C)n1 + hydrogen atom ([H])", "bond_dissociation_enthalpy_ev": 4.604}
{"bond": "C-H", "radicals_formed": "[CH2]N(C)c1nccc(C(=O)OC)n1 + hydrogen atom ([H])", "bond_dissociation_enthalpy_ev": 3.951}

COC(=O)c1ccnc(OC(C)=O)n1:

{"bond": "C-O", "radicals_formed": "methyl radical ([CH3]) + CC(=O)Oc1nccc(C([O])=O)n1", "bond_dissociation_enthalpy_ev": 3.869}
{"bond": "C-O", "radicals_formed": "methoxy radical (C[O]) + CC(=O)Oc1nccc([C]=O)n1", "bond_dissociation_enthalpy_ev": 4.410}
{"bond": "C-C", "radicals_formed": "CO[C]=O + CC(=O)Oc1n[c]ccn1", "bond_dissociation_enthalpy_ev": 4.304}
{"bond": "C-O", "radicals_formed": "COC(=O)c1ccn[c]n1 + CC([O])=O", "bond_dissociation_enthalpy_ev": 4.384}
{"bond": "C-O", "radicals_formed": "COC(=O)c1ccnc([O])n1 + acetyl radical (C[C]=O)", "bond_dissociation_enthalpy_ev": 3.783}
{"bond": "C-C", "radicals_formed": "COC(=O)c1ccnc(O[C]=O)n1 + methyl radical ([CH3])", "bond_dissociation_enthalpy_ev": 4.055}
{"bond": "C-H", "radicals_formed": "[CH2]OC(=O)c1ccnc(OC(C)=O)n1 + hydrogen atom ([H])", "bond_dissociation_enthalpy_ev": 4.312}
{"bond": "C-H", "radicals_formed": "COC(=O)c1[c]cnc(OC(C)=O)n1 + hydrogen atom ([H])", "bond_dissociation_enthalpy_ev": 5.087}
{"bond": "C-H", "radicals_formed": "COC(=O)c1c[c]nc(OC(C)=O)n1 + hydrogen atom ([H])", "bond_dissociation_enthalpy_ev": 4.694}
{"bond": "C-H", "radicals_formed": "[CH2]C(=O)Oc1nccc(C(=O)OC)n1 + hydrogen atom ([H])", "bond_dissociation_enthalpy_ev": 4.285}

COC(=O)c1ccnc(OC)n1:

{"bond": "C-O", "radicals_formed": "methyl radical ([CH3]) + COc1nccc(C([O])=O)n1", "bond_dissociation_enthalpy_ev": 3.838}
{"bond": "C-O", "radicals_formed": "methoxy radical (C[O]) + COc1nccc([C]=O)n1", "bond_dissociation_enthalpy_ev": 4.398}
{"bond": "C-C", "radicals_formed": "CO[C]=O + COc1n[c]ccn1", "bond_dissociation_enthalpy_ev": 4.270}
{"bond": "C-O", "radicals_formed": "COC(=O)c1ccn[c]n1 + methoxy radical (C[O])", "bond_dissociation_enthalpy_ev": 4.685}
{"bond": "C-O", "radicals_formed": "COC(=O)c1ccnc([O])n1 + methyl radical ([CH3])", "bond_dissociation_enthalpy_ev": 3.522}
{"bond": "C-H", "radicals_formed": "[CH2]OC(=O)c1ccnc(OC)n1 + hydrogen atom ([H])", "bond_dissociation_enthalpy_ev": 4.307}
{"bond": "C-H", "radicals_formed": "COC(=O)c1[c]cnc(OC)n1 + hydrogen atom ([H])", "bond_dissociation_enthalpy_ev": 5.085}
{"bond": "C-H", "radicals_formed": "COC(=O)c1c[c]nc(OC)n1 + hydrogen atom ([H])", "bond_dissociation_enthalpy_ev": 4.641}
{"bond": "C-H", "radicals_formed": "[CH2]Oc1nccc(C(=O)OC)n1 + hydrogen atom ([H])", "bond_dissociation_enthalpy_ev": 4.291}

COC(=O)c1ccnc(S)n1:

{"bond": "C-O", "radicals_formed": "methyl radical ([CH3]) + [O]C(=O)c1ccnc(S)n1", "bond_dissociation_enthalpy_ev": 3.858}
{"bond": "C-O", "radicals_formed": "methoxy radical (C[O]) + O=[C]c1ccnc(S)n1", "bond_dissociation_enthalpy_ev": 4.409}
{"bond": "C-C", "radicals_formed": "CO[C]=O + Sc1n[c]ccn1", "bond_dissociation_enthalpy_ev": 4.281}
{"bond": "C-S", "radicals_formed": "COC(=O)c1ccn[c]n1 + sulfanyl radical ([SH])", "bond_dissociation_enthalpy_ev": 3.792}
{"bond": "C-H", "radicals_formed": "[CH2]OC(=O)c1ccnc(S)n1 + hydrogen atom ([H])", "bond_dissociation_enthalpy_ev": 4.312}
{"bond": "C-H", "radicals_formed": "COC(=O)c1[c]cnc(S)n1 + hydrogen atom ([H])", "bond_dissociation_enthalpy_ev": 5.071}
{"bond": "C-H", "radicals_formed": "COC(=O)c1c[c]nc(S)n1 + hydrogen atom ([H])", "bond_dissociation_enthalpy_ev": 4.662}
{"bond": "S-H", "radicals_formed": "COC(=O)c1ccnc([S])n1 + hydrogen atom ([H])", "bond_dissociation_enthalpy_ev": 3.891}

COC(=O)c1ccncn1:

{"bond": "C-O", "radicals_formed": "methyl radical ([CH3]) + [O]C(=O)c1ccncn1", "bond_dissociation_enthalpy_ev": 3.853}
{"bond": "C-O", "radicals_formed": "methoxy radical (C[O]) + O=[C]c1ccncn1", "bond_dissociation_enthalpy_ev": 4.402}
{"bond": "C-C", "radicals_formed": "CO[C]=O + [c]1ccncn1", "bond_dissociation_enthalpy_ev": 4.270}
{"bond": "C-H", "radicals_formed": "[CH2]OC(=O)c1ccncn1 + hydrogen atom ([H])", "bond_dissociation_enthalpy_ev": 4.309}
{"bond": "C-H", "radicals_formed": "COC(=O)c1[c]cncn1 + hydrogen atom ([H])", "bond_dissociation_enthalpy_ev": 5.030}
{"bond": "C-H", "radicals_formed": "COC(=O)c1c[c]ncn1 + hydrogen atom ([H])", "bond_dissociation_enthalpy_ev": 4.652}
{"bond": "C-H", "radicals_formed": "COC(=O)c1ccn[c]n1 + hydrogen atom ([H])", "bond_dissociation_enthalpy_ev": 4.736}

COC(=O)c1nccc(C(C)C)n1:

{"bond": "C-O", "radicals_formed": "methyl radical ([CH3]) + CC(C)c1ccnc(C([O])=O)n1", "bond_dissociation_enthalpy_ev": 3.725}
{"bond": "C-O", "radicals_formed": "methoxy radical (C[O]) + CC(C)c1ccnc([C]=O)n1", "bond_dissociation_enthalpy_ev": 4.276}
{"bond": "C-C", "radicals_formed": "CO[C]=O + CC(C)c1ccn[c]n1", "bond_dissociation_enthalpy_ev": 4.228}
{"bond": "C-C", "radicals_formed": "COC(=O)c1n[c]ccn1 + isopropyl radical (C[CH]C)", "bond_dissociation_enthalpy_ev": 4.288}
{"bond": "C-C", "radicals_formed": "C[CH]c1ccnc(C(=O)OC)n1 + methyl radical ([CH3])", "bond_dissociation_enthalpy_ev": 3.368}
{"bond": "C-H", "radicals_formed": "[CH2]OC(=O)c1nccc(C(C)C)n1 + hydrogen atom ([H])", "bond_dissociation_enthalpy_ev": 4.295}
{"bond": "C-H", "radicals_formed": "COC(=O)c1n[c]cc(C(C)C)n1 + hydrogen atom ([H])", "bond_dissociation_enthalpy_ev": 4.627}
{"bond": "C-H", "radicals_formed": "COC(=O)c1nc[c]c(C(C)C)n1 + hydrogen atom ([H])", "bond_dissociation_enthalpy_ev": 4.955}
{"bond": "C-H", "radicals_formed": "COC(=O)c1nccc([C](C)C)n1 + hydrogen atom ([H])", "bond_dissociation_enthalpy_ev": 3.740}
{"bond": "C-H", "radicals_formed": "[CH2]C(C)c1ccnc(C(=O)OC)n1 + hydrogen atom ([H])", "bond_dissociation_enthalpy_ev": 4.443}

COC(=O)c1nccc(C2CC2)n1:

{"bond": "C-O", "radicals_formed": "methyl radical ([CH3]) + [O]C(=O)c1nccc(C2CC2)n1", "bond_dissociation_enthalpy_ev": 3.726}
{"bond": "C-O", "radicals_formed": "methoxy radical (C[O]) + O=[C]c1nccc(C2CC2)n1", "bond_dissociation_enthalpy_ev": 4.280}
{"bond": "C-C", "radicals_formed": "CO[C]=O + [c]1nccc(C2CC2)n1", "bond_dissociation_enthalpy_ev": 4.234}
{"bond": "C-C", "radicals_formed": "COC(=O)c1n[c]ccn1 + [CH]1CC1", "bond_dissociation_enthalpy_ev": 4.870}
{"bond": "C-H", "radicals_formed": "[CH2]OC(=O)c1nccc(C2CC2)n1 + hydrogen atom ([H])", "bond_dissociation_enthalpy_ev": 4.295}
{"bond": "C-H", "radicals_formed": "COC(=O)c1n[c]cc(C2CC2)n1 + hydrogen atom ([H])", "bond_dissociation_enthalpy_ev": 4.639}
{"bond": "C-H", "radicals_formed": "COC(=O)c1nc[c]c(C2CC2)n1 + hydrogen atom ([H])", "bond_dissociation_enthalpy_ev": 4.960}
{"bond": "C-H", "radicals_formed": "COC(=O)c1nccc([C]2CC2)n1 + hydrogen atom ([H])", "bond_dissociation_enthalpy_ev": 4.459}
{"bond": "C-H", "radicals_formed": "COC(=O)c1nccc(C2[CH]C2)n1 + hydrogen atom ([H])", "bond_dissociation_enthalpy_ev": 4.809}

COC(=O)c1nccc(C=O)n1:

{"bond": "C-O", "radicals_formed": "methyl radical ([CH3]) + [O]C(=O)c1nccc(C=O)n1", "bond_dissociation_enthalpy_ev": 3.773}
{"bond": "C-O", "radicals_formed": "methoxy radical (C[O]) + O=[C]c1nccc(C=O)n1", "bond_dissociation_enthalpy_ev": 4.297}
{"bond": "C-C", "radicals_formed": "CO[C]=O + O=Cc1ccn[c]n1", "bond_dissociation_enthalpy_ev": 4.245}
{"bond": "C-C", "radicals_formed": "COC(=O)c1n[c]ccn1 + formyl radical ([CH]=O)", "bond_dissociation_enthalpy_ev": 3.976}
{"bond": "C-H", "radicals_formed": "[CH2]OC(=O)c1nccc(C=O)n1 + hydrogen atom ([H])", "bond_dissociation_enthalpy_ev": 4.304}
{"bond": "C-H", "radicals_formed": "COC(=O)c1n[c]cc(C=O)n1 + hydrogen atom ([H])", "bond_dissociation_enthalpy_ev": 4.662}
{"bond": "C-H", "radicals_formed": "COC(=O)c1nc[c]c(C=O)n1 + hydrogen atom ([H])", "bond_dissociation_enthalpy_ev": 5.056}
{"bond": "C-H", "radicals_formed": "COC(=O)c1nccc([C]=O)n1 + hydrogen atom ([H])", "bond_dissociation_enthalpy_ev": 4.086}